Bond dissociation enthalpies (computed, gas phase, 298.15 K, from a machine-learned potential, ±0.03 eV):

**CS(=O)(=O)CNC(=O)c1cccc([N+](=O)[O-])c1**

bond: radicals formed; bond dissociation enthalpy (eV)
C-S: C[S](=O)=O + [CH2]NC(=O)c1cccc([N+](=O)[O-])c1; 2.819
C-S: [CH3] + O=C(NC[S](=O)=O)c1cccc([N+](=O)[O-])c1; 3.129
C-N: CS(=O)(=O)CNC(=O)c1c[c]ccc1 + O=[N+][O-]; 3.137
C-H: CS(=O)(=O)[CH]NC(=O)c1cccc([N+](=O)[O-])c1 + [H]; 4.051
C-N: [CH2]S(C)(=O)=O + [NH]C(=O)c1cccc([N+](=O)[O-])c1; 4.255
C-N: CS(=O)(=O)C[NH] + O=[C]c1cccc([N+](=O)[O-])c1; 4.266
C-C: CS(=O)(=O)CN[C]=O + O=[N+]([O-])c1c[c]ccc1; 4.447
C-H: [CH2]S(=O)(=O)CNC(=O)c1cccc([N+](=O)[O-])c1 + [H]; 4.523
N-H: CS(=O)(=O)C[N]C(=O)c1cccc([N+](=O)[O-])c1 + [H]; 4.690
C-H: CS(=O)(=O)CNC(=O)c1[c]ccc([N+](=O)[O-])c1 + [H]; 4.866
C-H: CS(=O)(=O)CNC(=O)c1c[c]cc([N+](=O)[O-])c1 + [H]; 4.937
C-H: CS(=O)(=O)CNC(=O)c1[c]c([N+](=O)[O-])ccc1 + [H]; 4.943
C-H: CS(=O)(=O)CNC(=O)c1cc[c]c([N+](=O)[O-])c1 + [H]; 5.029

**CN(COC(=O)OCC=NO)c1nc(B(O)O)nc(C(=O)F)n1**

N-O: CN(COC(=O)OCC=[N])c1nc(B(O)O)nc(C(=O)F)n1 + [OH]; 2.733
C-O: CN(COC([O])=O)c1nc(B(O)O)nc(C(=O)F)n1 + [CH2]C=NO; 3.229
C-O: [CH2]N(C)c1nc(B(O)O)nc(C(=O)F)n1 + [O]C(=O)OCC=NO; 3.637
O-H: CN(COC(=O)OCC=N[O])c1nc(B(O)O)nc(C(=O)F)n1 + [H]; 3.681
C-H: CN(COC(=O)O[CH]C=NO)c1nc(B(O)O)nc(C(=O)F)n1 + [H]; 3.797
C-N: C[N]c1nc(B(O)O)nc(C(=O)F)n1 + [CH2]OC(=O)OCC=NO; 4.070
C-C: [CH2]OC(=O)OCN(C)c1nc(B(O)O)nc(C(=O)F)n1 + [CH]=NO; 4.136
C-H: [CH2]N(COC(=O)OCC=NO)c1nc(B(O)O)nc(C(=O)F)n1 + [H]; 4.144
C-N: [CH3] + O=C(OCC=NO)OC[N]c1nc(B(O)O)nc(C(=O)F)n1; 4.150
C-C: CN(COC(=O)OCC=NO)c1n[c]nc(B(O)O)n1 + O=[C]F; 4.227
C-H: CN([CH]OC(=O)OCC=NO)c1nc(B(O)O)nc(C(=O)F)n1 + [H]; 4.229
C-O: CN(C[O])c1nc(B(O)O)nc(C(=O)F)n1 + O=[C]OCC=NO; 4.414
C-O: CN(CO[C]=O)c1nc(B(O)O)nc(C(=O)F)n1 + [O]CC=NO; 4.441
C-H: CN(COC(=O)OC[C]=NO)c1nc(B(O)O)nc(C(=O)F)n1 + [H]; 4.616
C-N: C[N]COC(=O)OCC=NO + O=C(F)c1n[c]nc(B(O)O)n1; 4.770
C-B: CN(COC(=O)OCC=NO)c1n[c]nc(C(=O)F)n1 + O[B]O; 4.966
C-F: CN(COC(=O)OCC=NO)c1nc([C]=O)nc(B(O)O)n1 + [F]; 5.133
O-H: CN(COC(=O)OCC=NO)c1nc(B([O])O)nc(C(=O)F)n1 + [H]; 5.154
B-O: CN(COC(=O)OCC=NO)c1nc([B]O)nc(C(=O)F)n1 + [OH]; 6.666